Isomers, calculated (gas phase, 298.15 K):

C3H8BrNO2 (±1.4 kJ/mol)

isomer: relative enthalpy (kJ/mol)
NCOCOCBr: 107.5
COC[C@](N)(O)Br: 69.8
CO[C@](N)(O)CBr: 46.6
NCCC(O)(O)Br: 0.0

C6H11NO3 (±0.8 kJ/mol)

COC[C@H]1NC(=O)[C@@H]1OC: 0.6
COC[C@H]1NC(=O)[C@H]1OC: 0.0

C13H14O3 (±1.1 kJ/mol)

CC(=O)[C@H](O)/C=C\C(=O)c1ccc(C)cc1: 1.1
CC(=O)[C@H](O)/C=C/C(=O)c1ccc(C)cc1: 0.0

C8H11NO4 (±1 kJ/mol)

CC(=O)C[C@H]1CC[C@@H]([N+](=O)[O-])C1=O: 5.0
CC(=O)C[C@H]1CC[C@H]([N+](=O)[O-])C1=O: 0.0

C7H9FOS (±0.8 kJ/mol)

C#C[C@H]1C[C@](F)(OC)CS1: 2.3
C#C[C@H]1C[C@@](F)(OC)CS1: 0.0

C7H12O3 (±0.8 kJ/mol)

CC/C=C\C(=O)OCOC: 8.7
CC/C=C/C(=O)OCOC: 0.0

C3H6ClF2N (±1.4 kJ/mol)

NC[C@H](Cl)C(F)F: 28.0
N[C@H](Cl)CC(F)F: 0.0

C9H11Cl (±1.9 kJ/mol)

C#CCC1=CCC[C@H]1CCl: 38.8
C#C[C@H]1C=CCC[C@@H]1CCl: 31.8
Cl[C@@H]1C=C[C@@H](C2CC2)C=C1: 0.0